Calculated positions (pm), relaxed molecules. Atoms in the order of the SMILES, hydrogens last

CC(=O)NC(=O)NOC(F)(F)F

17
CC(=O)NC(=O)NOC(F)(F)F
C 262.3 156.9 107.0
C 125.1 104.5 74.4
O 24.4 169.1 96.6
N 122.6 -21.9 20.0
C 11.3 -102.0 -11.7
O 24.6 -218.7 -37.0
N -106.6 -31.0 -18.0
O -219.8 -112.2 -8.6
C -287.8 -109.7 -127.4
F -331.5 12.3 -156.6
F -214.3 -151.7 -228.7
F -391.1 -189.8 -111.6
H 274.4 155.6 215.2
H 268.3 260.1 73.9
H 342.1 98.9 61.5
H 209.2 -72.2 10.7
H -112.9 52.1 40.1

CC#C/C=C(\O)CC(C)=O

20
CC#C/C=C(\O)CC(C)=O
C 105.2 72.1 404.3
C 83.3 9.7 274.1
C 65.0 -45.3 167.8
C 44.9 -102.0 39.0
C 55.7 -26.0 -71.5
O 85.0 106.1 -66.6
C 35.6 -74.0 -211.0
C -81.7 -7.6 -282.7
C -205.6 19.1 -201.7
O -74.2 18.5 -400.5
H 166.2 161.7 394.1
H 156.7 3.4 471.2
H 10.7 100.4 450.3
H 21.4 -206.9 29.4
H 96.3 130.4 26.3
H 124.6 -55.9 -271.0
H 16.2 -181.4 -209.2
H -285.9 51.0 -267.5
H -234.8 -70.0 -146.3
H -184.4 97.0 -128.4